Calculated bond strengths of C=CC1CC(C#N)CO1 (isolated molecules, 298.15 K, machine-learned potential, ±2 kJ/mol)

bond	radicals formed	bond dissociation enthalpy (kJ/mol)
C-C	C=CC1C[CH]CO1 + [C]#N	493
C-H	[CH]=CC1CC(C#N)CO1 + [H] (hydrogen atom)	469
C-H	C=[C]C1CC(C#N)CO1 + [H] (hydrogen atom)	456
C-H	C=CC1[CH]C(C#N)CO1 + [H] (hydrogen atom)	419
C-C	[CH]=C (vinyl radical) + N#CC1C[CH]OC1	403
C-H	C=CC1CC(C#N)[CH]O1 + [H] (hydrogen atom)	396
C-H	C=CC1C[C](C#N)CO1 + [H] (hydrogen atom)	375
C-H	C=C[C]1CC(C#N)CO1 + [H] (hydrogen atom)	334